Electron affinities of radicals, calculated (gas phase, 298.15 K, ±1.9 kJ/mol)

| radical | anion | electron affinity (kJ/mol) |
| --- | --- | --- |
| C[C](C#N)NC(C)=O | CC(=O)N[C-](C)C#N | 159 |
| [CH2]C(=O)NC(C)C#N | [CH2-]C(=O)NC(C)C#N | 201 |
| CC(C)(C[O])CBr | CC(C)(C[O-])CBr | 222 |
| Cc1snnc1[O] | Cc1snnc1[O-] | 244 |
| C[N]C(=O)OC | C[N-]C(=O)OC | 248 |
| CSc1ccc([O])nn1 | CSc1ccc([O-])nn1 | 281 |
| [O]B(O)c1c[nH]cn1 | [O-]B(O)c1c[nH]cn1 | 288 |
| OB(O)C1=C[N]C=N1 | OB(O)c1c[n-]cn1 | 322 |
| CC(=O)[N]C(C)C#N | CC(=O)[N-]C(C)C#N | 327 |
| [O]C(=O)CO[N+](=O)[O-] | O=C([O-])CO[N+](=O)[O-] | 403 |